Proton affinities (calculated, gas phase, 298.15 K, machine-learned potential, ±2 kJ/mol):

**C=CCSC=CBr**

| ion formed | atom | proton affinity (kJ/mol) |
| --- | --- | --- |
| C=CC[SH+]C=CBr | S | 819.4 |

**CC(=O)c1c(O)ccnc1SCNS(=O)(=O)c1cnc(NO)nn1**

| ion formed | atom | proton affinity (kJ/mol) |
| --- | --- | --- |
| CC(=O)c1c(O)cc[nH+]c1SCNS(=O)(=O)c1cnc(NO)nn1 | N | 953.3 |
| CC(=O)c1c(O)ccnc1SCNS(=O)(=O)c1cnc(NO)n[nH+]1 | N | 907.1 |
| CC(=O)c1c(O)ccnc1SCNS(=O)(=O)c1cnc(NO)[nH+]n1 | N | 901.5 |
| CC(=O)c1c(O)ccnc1SCNS(=O)(=O)c1c[nH+]c(NO)nn1 | N | 891.7 |
| CC(=O)c1c(O)ccnc1SCNS(=O)(=O)c1cnc([NH2+]O)nn1 | N | 870.3 |
| CC(=[OH+])c1c(O)ccnc1SCNS(=O)(=O)c1cnc(NO)nn1 | O | 867.6 |
| CC(=O)c1c(O)ccnc1[SH+]CNS(=O)(=O)c1cnc(NO)nn1 | S | 832.1 |

**CC(=O)Nc1ccc2ccc(C#N)cc2n1**

| ion formed | atom | proton affinity (kJ/mol) |
| --- | --- | --- |
| CC(=[OH+])Nc1ccc2ccc(C#N)cc2n1 | O | 915.9 |
| CC(=O)Nc1ccc2ccc(C#[NH+])cc2n1 | N | 826.6 |

**C=CCCCNC(C)=O**

| ion formed | atom | proton affinity (kJ/mol) |
| --- | --- | --- |
| C=CCCCNC(C)=[OH+] | O | 910.5 |

**Cc1cc(C=O)nc(C=O)c1**

| ion formed | atom | proton affinity (kJ/mol) |
| --- | --- | --- |
| Cc1cc(C=O)[nH+]c(C=O)c1 | N | 905.3 |
| Cc1cc(C=O)nc(C=[OH+])c1 | O | 825.6 |

**N#CN1CCOC(C=O)C1**

| ion formed | atom | proton affinity (kJ/mol) |
| --- | --- | --- |
| [NH+]#CN1CCOC(C=O)C1 | N | 844.9 |
| N#C[NH+]1CCOC(C=O)C1 | N | 802.7 |
| N#CN1CC[OH+]C(C=O)C1 | O | 764.6 |
| N#CN1CCOC(C=[OH+])C1 | O | 763.0 |

**O=C(O)CCCO**

| ion formed | atom | proton affinity (kJ/mol) |
| --- | --- | --- |
| OCCCC(O)=[OH+] | O | 877.8 |

**O=Cc1ccc2cccc(O)c2c1**

| ion formed | atom | proton affinity (kJ/mol) |
| --- | --- | --- |
| Oc1cccc2ccc(C=[OH+])cc12 | O | 872.2 |
| O=Cc1ccc2cccc([OH2+])c2c1 | O | 735.6 |

**COCNC(=O)NCCN**

| ion formed | atom | proton affinity (kJ/mol) |
| --- | --- | --- |
| COCNC(=O)NCC[NH3+] | N | 992.8 |

**CC(Cl)CCC=O**

| ion formed | atom | proton affinity (kJ/mol) |
| --- | --- | --- |
| CC(Cl)CCC=[OH+] | O | 813.0 |

**CC(=O)OCCC(Cc1ccccc1)CC(C)C**

| ion formed | atom | proton affinity (kJ/mol) |
| --- | --- | --- |
| CC(=[OH+])OCCC(Cc1ccccc1)CC(C)C | O | 854.9 |
| CC(=O)[OH+]CCC(Cc1ccccc1)CC(C)C | O | 811.4 |